Bond dissociation enthalpy by substituent (calculated, isolated molecules, 298.15 K, ±0.5 kcal/mol)

substituent: molecule | product | bond dissociation enthalpy (kcal/mol)
vinyl: C=CC(C)CCC#N | C=C[CH]C + [CH2]CC#N | 76.0
phenyl: CC(CCC#N)c1ccccc1 | C[CH]c1ccccc1 + [CH2]CC#N | 79.2
ethynyl: C#CC(C)CCC#N | C#C[CH]C + [CH2]CC#N | 79.6
formyl: CC(C=O)CCC#N | C[CH]C=O + [CH2]CC#N | 80.7
acetyl: CC(=O)C(C)CCC#N | C[CH]C(C)=O + [CH2]CC#N | 82.3
cyano: CC(C#N)CCC#N | C[CH]C#N + [CH2]CC#N | 82.3
azido: CC(CCC#N)N=[N+]=[N-] | C[CH]N=[N+]=[N-] + [CH2]CC#N | 82.9
dimethylamino: CC(CCC#N)N(C)C | C[CH]N(C)C + [CH2]CC#N | 83.2
carboxy: CC(CCC#N)C(=O)O | C[CH]C(=O)O + [CH2]CC#N | 83.8
methylthio: CSC(C)CCC#N | C[CH]SC + [CH2]CC#N | 84.0
methoxycarbonyl: COC(=O)C(C)CCC#N | C[CH]C(=O)OC + [CH2]CC#N | 84.3
amino: CC(N)CCC#N | C[CH]N + [CH2]CC#N | 84.9
mercapto: CC(S)CCC#N | C[CH]S + [CH2]CC#N | 85.2
carbamoyl: CC(CCC#N)C(N)=O | C[CH]C(N)=O + [CH2]CC#N | 85.8
acetamido: CC(=O)NC(C)CCC#N | C[CH]NC(C)=O + [CH2]CC#N | 86.3
tert-butyl: CC(CCC#N)C(C)(C)C | C[CH]C(C)(C)C + [CH2]CC#N | 87.2
nitro: CC(CCC#N)[N+](=O)[O-] | C[CH][N+](=O)[O-] + [CH2]CC#N | 87.2
methoxy: COC(C)CCC#N | C[CH]OC + [CH2]CC#N | 88.1
isopropyl: CC(C)C(C)CCC#N | C[CH]C(C)C + [CH2]CC#N | 88.2
dimethoxyphosphoryl: COP(=O)(OC)C(C)CCC#N | C[CH]P(=O)(OC)OC + [CH2]CC#N | 88.3
hydroxy: CC(O)CCC#N | C[CH]O + [CH2]CC#N | 88.8
cyclopropyl: CC(CCC#N)C1CC1 | C[CH]C1CC1 + [CH2]CC#N | 88.8
ethyl: CCC(C)CCC#N | C[CH]CC + [CH2]CC#N | 88.8
phosphono: CC(CCC#N)P(=O)(O)O | C[CH]P(=O)(O)O + [CH2]CC#N | 89.2
methyl: CC(C)CCC#N | C[CH]C + [CH2]CC#N | 89.2
chloro: CC(Cl)CCC#N | C[CH]Cl + [CH2]CC#N | 89.7
benzyl: CC(CCC#N)Cc1ccccc1 | C[CH]Cc1ccccc1 + [CH2]CC#N | 90.1
aminomethyl: CC(CN)CCC#N | C[CH]CN + [CH2]CC#N | 90.2
hydroxymethyl: CC(CO)CCC#N | C[CH]CO + [CH2]CC#N | 90.2
H: CCCCC#N | [CH2]C + [CH2]CC#N | 90.3
trifluoromethyl: CC(CCC#N)C(F)(F)F | C[CH]C(F)(F)F + [CH2]CC#N | 90.6
bromo: CC(Br)CCC#N | C[CH]Br + [CH2]CC#N | 90.7
acetoxy: CC(=O)OC(C)CCC#N | C[CH]OC(C)=O + [CH2]CC#N | 90.7
methylsulfonyl: CC(CCC#N)S(C)(=O)=O | C[CH]S(C)(=O)=O + [CH2]CC#N | 91.0
fluoro: CC(F)CCC#N | C[CH]F + [CH2]CC#N | 92.8
phosphonooxy: CC(CCC#N)OP(=O)(O)O | C[CH]OP(=O)(O)O + [CH2]CC#N | 95.0